## Conformers (computed, gas phase, atoms numbered as in the SMILES, hydrogens last, from a machine-learned potential, ±0.1 kcal/mol)

### CN(C)c1ncnnc1C(=O)O[C@H]1C[C@H](CCO)CO1

| conformer | shape | ΔE (kcal/mol) |
| --- | --- | --- |
| 1 | C1-N2-C4-N5 7°; N8-C9-C10-O11 -129°; C9-C10-O12-C13 177°; C10-O12-C13-C14 165°; C14-C15-C16-C17 172° | 0.00 |
| 2 | C1-N2-C4-N5 158°; N8-C9-C10-O11 -60°; C9-C10-O12-C13 179°; C10-O12-C13-C14 153°; C14-C15-C16-C17 173° | 1.90 |
| 3 | C1-N2-C4-N5 7°; N8-C9-C10-O11 -127°; C9-C10-O12-C13 -171°; C10-O12-C13-C14 83°; C14-C15-C16-C17 -37° | 2.40 |
| 4 | C1-N2-C4-N5 -7°; N8-C9-C10-O11 -53°; C9-C10-O12-C13 174°; C10-O12-C13-C14 91°; C14-C15-C16-C17 -37° | 3.16 |
| 5 | C1-N2-C4-N5 158°; N8-C9-C10-O11 -59°; C9-C10-O12-C13 179°; C10-O12-C13-C14 153°; C14-C15-C16-C17 -37° | 3.55 |

### O=[N+]([O-])[C@H](O)Cc1c[nH]nn1

| conformer | shape | ΔE (kcal/mol) |
| --- | --- | --- |
| 1 | O1-N2-C4-O5 20°; N2-C4-O5-H13 -81°; N2-C4-C6-C7 62°; C4-C6-C7-C8 -118°; hydrogen bond O5-H···N11 2.02 Å | 0.00 |
| 2 | O1-N2-C4-O5 43°; N2-C4-O5-H13 -52°; N2-C4-C6-C7 -60°; C4-C6-C7-C8 98° | 3.12 |
| 3 | O1-N2-C4-O5 20°; N2-C4-O5-H13 -28°; N2-C4-C6-C7 63°; C4-C6-C7-C8 78°; hydrogen bond O5-H···O1 2.01 Å | 3.53 |
| 4 | O1-N2-C4-O5 -21°; N2-C4-O5-H13 38°; N2-C4-C6-C7 -173°; C4-C6-C7-C8 -108° | 3.55 |
| 5 | O1-N2-C4-O5 -47°; N2-C4-O5-H13 53°; N2-C4-C6-C7 -76°; C4-C6-C7-C8 111° | 3.78 |

### NN[C@]12[C@@H](F)CN[C@H]1CC[C@@H]2B(O)O

| conformer | shape | ΔE (kcal/mol) |
| --- | --- | --- |
| 1 | H15-N1-N2-C3 -148°; N1-N2-C3-C4 -68°; C10-C11-B12-O13 163°; C11-B12-O13-H28 8°; C11-B12-O14-H29 175° | 0.00 |
| 2 | H15-N1-N2-C3 145°; N1-N2-C3-C4 -80°; C10-C11-B12-O13 85°; C11-B12-O13-H28 4°; C11-B12-O14-H29 175° | 0.53 |
| 3 | H15-N1-N2-C3 84°; N1-N2-C3-C4 -65°; C10-C11-B12-O13 152°; C11-B12-O13-H28 16°; C11-B12-O14-H29 175° | 0.61 |
| 4 | H15-N1-N2-C3 -96°; N1-N2-C3-C4 -78°; C10-C11-B12-O13 -99°; C11-B12-O13-H28 175°; C11-B12-O14-H29 -177° | 4.43 |
| 5 | H15-N1-N2-C3 145°; N1-N2-C3-C4 48°; C10-C11-B12-O13 -23°; C11-B12-O13-H28 -5°; C11-B12-O14-H29 -8° | 6.32 |

### C=CCCSC(=O)CC1CCC1

| conformer | shape | ΔE (kcal/mol) |
| --- | --- | --- |
| 1 | C1-C2-C3-C4 -116°; C2-C3-C4-S5 -177°; C3-C4-S5-C6 82°; C4-S5-C6-O7 0°; S5-C6-C8-C9 -107° | 0.00 |
| 2 | C1-C2-C3-C4 -117°; C2-C3-C4-S5 -178°; C3-C4-S5-C6 80°; C4-S5-C6-O7 4°; S5-C6-C8-C9 92° | 0.10 |
| 3 | C1-C2-C3-C4 -113°; C2-C3-C4-S5 -178°; C3-C4-S5-C6 -80°; C4-S5-C6-O7 0°; S5-C6-C8-C9 112° | 0.15 |
| 4 | C1-C2-C3-C4 -114°; C2-C3-C4-S5 -177°; C3-C4-S5-C6 82°; C4-S5-C6-O7 0°; S5-C6-C8-C9 171° | 0.34 |
| 5 | C1-C2-C3-C4 123°; C2-C3-C4-S5 -64°; C3-C4-S5-C6 -78°; C4-S5-C6-O7 -3°; S5-C6-C8-C9 -103° | 0.56 |

### NCOCOCCC(=O)O

| conformer | shape | ΔE (kcal/mol) |
| --- | --- | --- |
| 1 | H11-N1-C2-O3 67°; N1-C2-O3-C4 -167°; C2-O3-C4-O5 77°; O3-C4-O5-C6 75°; C4-O5-C6-C7 -80°; hydrogen bond N1-H···O9 2.29 Å | 0.00 |
| 2 | H11-N1-C2-O3 57°; N1-C2-O3-C4 -176°; C2-O3-C4-O5 -70°; O3-C4-O5-C6 -71°; C4-O5-C6-C7 89° | 1.99 |
| 3 | H11-N1-C2-O3 -59°; N1-C2-O3-C4 85°; C2-O3-C4-O5 -72°; O3-C4-O5-C6 -65°; C4-O5-C6-C7 -68° | 2.05 |
| 4 | H11-N1-C2-O3 -60°; N1-C2-O3-C4 -85°; C2-O3-C4-O5 70°; O3-C4-O5-C6 67°; C4-O5-C6-C7 179° | 2.07 |
| 5 | H11-N1-C2-O3 -57°; N1-C2-O3-C4 -173°; C2-O3-C4-O5 77°; O3-C4-O5-C6 97°; C4-O5-C6-C7 -62°; hydrogen bond O10-H···O3 1.79 Å | 2.55 |

### O=Cc1cc(-c2ccccc2)no1

| conformer | shape | ΔE (kcal/mol) |
| --- | --- | --- |
| 1 | O1-C2-C3-C4 0°; C4-C5-C6-C7 0° | 0.00 |
| 2 | O1-C2-C3-C4 -179°; C4-C5-C6-C7 -179° | 1.46 |